Deprotonation enthalpies, computed (gas phase, 298.15 K, ±1.9 kJ/mol):

CC(C=O)CC1CC1

ion formed: atom, deprotonation enthalpy (kJ/mol)
C[C-](C=O)CC1CC1: C, 1519.2

C=CC(SC)S(C)=O

C=C[C-](SC)S(C)=O: C, 1461.8
C=CC(SC)S([CH2-])=O: C, 1551.4

CC(=O)CC(=N)O

CC(=O)[CH-]C(=N)O: C, 1406.0
CC(=O)CC(=N)[O-]: O, 1426.9

CC(C=O)C=O

C[C-](C=O)C=O: C, 1380.3